Conformers, calculated (gas phase, atoms numbered as in the SMILES, hydrogens last, ±0.1 kcal/mol)

CSC/N=C\c1cccs1

| conformer | shape | relative energy (kcal/mol) |
| --- | --- | --- |
| 1 | C1-S2-C3-N4 66°; S2-C3-N4-C5 86°; N4-C5-C6-C7 173° | 0.00 |
| 2 | C1-S2-C3-N4 -62°; S2-C3-N4-C5 -95°; N4-C5-C6-C7 32° | 0.34 |
| 3 | C1-S2-C3-N4 63°; S2-C3-N4-C5 158°; N4-C5-C6-C7 18° | 1.36 |

C[Si](C)(C)/C=N/CC(F)(F)F

| conformer | shape | relative energy (kcal/mol) |
| --- | --- | --- |
| 1 | C1-Si2-C5-N6 -143°; C5-N6-C7-C8 -128°; N6-C7-C8-F9 179° | 0.00 |
| 2 | C1-Si2-C5-N6 -180°; C5-N6-C7-C8 180°; N6-C7-C8-F9 61° | 1.54 |

C[Si](C)(C)/C=N\CC(N)=O

| conformer | shape | relative energy (kcal/mol) |
| --- | --- | --- |
| 1 | C1-Si2-C5-N6 -66°; C5-N6-C7-C8 140°; N6-C7-C8-N9 17°; C7-C8-N9-H23 -5° | 0.00 |
| 2 | C1-Si2-C5-N6 -59°; C5-N6-C7-C8 -133°; N6-C7-C8-N9 -19°; C7-C8-N9-H23 179° | 0.02 |
| 3 | C1-Si2-C5-N6 -57°; C5-N6-C7-C8 118°; N6-C7-C8-N9 22°; C7-C8-N9-H23 -180° | 0.21 |

C[Si](C)(C)/C=N/CC1CCC1

| conformer | shape | relative energy (kcal/mol) |
| --- | --- | --- |
| 1 | C1-Si2-C5-N6 160°; C5-N6-C7-C8 -112°; N6-C7-C8-C9 70° | 0.00 |
| 2 | C1-Si2-C5-N6 107°; C5-N6-C7-C8 -126°; N6-C7-C8-C9 53° | 0.15 |
| 3 | C1-Si2-C5-N6 -153°; C5-N6-C7-C8 112°; N6-C7-C8-C9 -172° | 0.54 |
| 4 | C1-Si2-C5-N6 68°; C5-N6-C7-C8 -120°; N6-C7-C8-C9 -172° | 0.57 |
| 5 | C1-Si2-C5-N6 150°; C5-N6-C7-C8 121°; N6-C7-C8-C9 -52° | 0.63 |

C[Si](C)(C)/C=N\CC1CCC1

| conformer | shape | relative energy (kcal/mol) |
| --- | --- | --- |
| 1 | C1-Si2-C5-N6 -63°; C5-N6-C7-C8 -120°; N6-C7-C8-C9 53° | 0.00 |
| 2 | C1-Si2-C5-N6 173°; C5-N6-C7-C8 -108°; N6-C7-C8-C9 -65° | 0.19 |
| 3 | C1-Si2-C5-N6 -174°; C5-N6-C7-C8 -129°; N6-C7-C8-C9 174° | 0.24 |
| 4 | C1-Si2-C5-N6 -60°; C5-N6-C7-C8 -125°; N6-C7-C8-C9 -50° | 0.78 |

C[Si](C)(C)/C=N/CCCl

| conformer | shape | relative energy (kcal/mol) |
| --- | --- | --- |
| 1 | C1-Si2-C5-N6 -9°; C5-N6-C7-C8 115°; N6-C7-C8-Cl9 -69° | 0.00 |
| 2 | C1-Si2-C5-N6 76°; C5-N6-C7-C8 -116°; N6-C7-C8-Cl9 68° | 0.29 |
| 3 | C1-Si2-C5-N6 133°; C5-N6-C7-C8 -121°; N6-C7-C8-Cl9 -177° | 0.66 |
| 4 | C1-Si2-C5-N6 -36°; C5-N6-C7-C8 -127°; N6-C7-C8-Cl9 -177° | 0.82 |
| 5 | C1-Si2-C5-N6 -78°; C5-N6-C7-C8 129°; N6-C7-C8-Cl9 69° | 2.21 |